Acidities, calculated (gas phase, 298.15 K, ±0.6 kcal/mol)

**CC(=O)S**

ion formed: atom, deprotonation enthalpy (kcal/mol)
- CC(=O)[S-]: S, 337.1
- [CH2-]C(=O)S: C, 360.0

**N#CC(N)(CB(O)O)c1ccccc1**

- N#CC(N)(CB([O-])O)c1ccccc1: O, 341.6
- N#CC([NH-])(CB(O)O)c1ccccc1: N, 368.5

**C=C(C)C(C=O)Cc1ccc(C#N)cc1**

- C=C(C)[C-](C=O)Cc1ccc(C#N)cc1: C, 341.4

**CC(=O)NC(CCOC(C)=O)CC(F)(F)F**

- CC(=O)[N-]C(CCOC(C)=O)CC(F)(F)F: N, 346.5
- [CH2-]C(=O)OCCC(CC(F)(F)F)NC(C)=O: C, 352.6
- [CH2-]C(=O)NC(CCOC(C)=O)CC(F)(F)F: C, 366.7

**C#CCCC(=O)NCC(F)(F)F**

- C#CCCC(=O)[N-]CC(F)(F)F: N, 343.7
- [C-]#CCCC(=O)NCC(F)(F)F: C, 361.3
- C#CC[CH-]C(=O)NCC(F)(F)F: C, 363.8

**C#Cc1ccc(O)nn1**

- C#Cc1ccc([O-])nn1: O, 335.5
- [C-]#Cc1ccc(O)nn1: C, 364.9

**CC(=O)CCSCB(O)O**

- CC(=O)[CH-]CSCB(O)O: C, 341.4
- [CH2-]C(=O)CCSCB(O)O: C, 350.6
- CC(=O)CCSCB([O-])O: O, 359.0

**CCc1ccc2cccc(NC(C)=O)c2c1**

- CCc1ccc2cccc([N-]C(C)=O)c2c1: N, 344.0
- [CH2-]C(=O)Nc1cccc2ccc(CC)cc12: C, 365.6

**Nc1ccc(C2CCC(c3ccccc3)C2)cc1**

- [NH-]c1ccc(C2CCC(c3ccccc3)C2)cc1: N, 365.6

**COOCCCCS**

- COOCCCC[S-]: S, 349.1

**CS(=O)(=O)c1cccc(C(N)=O)c1**

- CS(=O)(=O)c1cccc(C([NH-])=O)c1: N, 345.2
- [CH2-]S(=O)(=O)c1cccc(C(N)=O)c1: C, 358.0